Calculated enthalpies of isomers (gas phase, 298.15 K):

**C11H17F3O (±1 kJ/mol)**

| isomer | ΔH relative to the lowest isomer listed (kJ/mol) |
| --- | --- |
| FC(F)(F)O[C@H]1CCC[C@H]2CCCC[C@@H]21 | 0.0 |
| FC(F)(F)O[C@H]1CCC[C@@H]2CCCC[C@H]21 | 2.0 |
| FC(F)(F)O[C@H]1CCC[C@@H]2CCCC[C@@H]21 | 12.1 |
| FC(F)(F)O[C@H]1CCC[C@H]2CCCC[C@H]21 | 12.6 |

**C12H19N3O4S (±4 kJ/mol)**

| isomer | ΔH relative to the lowest isomer listed (kJ/mol) |
| --- | --- |
| C[C@H](c1cc(S(N)(=O)=O)no1)[C@H]1CCC[C@@H](C(N)=O)C1 | 0.0 |
| COC(=O)[C@H](COc1c(SC)cc(C)nc1N)N(C)O | 82.8 |
| C=COc1csc(N(C)[C@H](NC)C(=O)OCOCC)n1 | 87.8 |
| CN[C@H]1[C@H](/C=N\O)[C@]23OCC[C@H]2CS[C@@H](O)[C@H]3N1C=O | 115.8 |

**C14H18N4O2S (±4 kJ/mol)**

| isomer | ΔH relative to the lowest isomer listed (kJ/mol) |
| --- | --- |
| CC(=O)c1c(O)nnc2c(CSC3CCCCC3)n[nH]c12 | 0.0 |
| Cc1ccc2c(c1)C[C@H](S(C)(=O)=O)[C@@H](Cn1ccnn1)N2 | 18.4 |
| c1nc2nnc(O[C@H]3CCC[C@H]4CCCS[C@@H]4C3)nc2o1 | 47.8 |
| O=S(=O)(N[C@H]1CCCNCC1)c1cccc2ccnnc12 | 80.3 |
| c1cc(/N=N/[C@H]2COC[C@H]3[C@H]2CC[C@H]2SCO[C@@H]32)ncn1 | 118.6 |
| N[C@H]1C[C@H]2CCN[C@@]2(/C=C/c2ccc([N+](=O)[O-])c(S)c2)N1 | 241.6 |